Computed reaction energies (gas phase, 298.15 K, ±3 kJ/mol):

reaction,type,reaction enthalpy (kJ/mol),ΔG (kJ/mol)
CC(=O)OCCC(=O)O + methylamine (CN) = CNC(=O)CCOC(C)=O + water (O),condensation of the acid with methylamine,-29,-26
CC(=O)OCCC(=O)O + chlorine (ClCl) = CC(=O)OCC(Cl)C(=O)O + hydrogen chloride (Cl),chlorination of a saturated carbon,-104,-100
CCN1CCOC(S)C1 + chlorine (ClCl) = CCN1CC(S)OC(Cl)C1 + hydrogen chloride (Cl),chlorination of a saturated carbon,-123,-123
CCN1CCOC(S)C1 + chlorine (ClCl) = SC1CN(CCCl)CCO1 + hydrogen chloride (Cl),chlorination of a saturated carbon,-115,-114
CC(=O)c1cnnn1C + nitric acid (O[N+](=O)[O-]) = CC(=O)c1c([N+](=O)[O-])nnn1C + water (O),nitration of the aromatic ring with nitric acid,-85,-78
CC(=O)c1cnnn1C + chlorine (ClCl) = Cn1nncc1C(=O)CCl + hydrogen chloride (Cl),chlorination of a saturated carbon,-97,-94